**Calculated acidities of C=Cc1cnc(C(=O)O)nc1 (isolated molecules, 298.15 K, ±2 kJ/mol)**

ion formed: atom; deprotonation enthalpy (kJ/mol)
C=Cc1cnc(C(=O)[O-])nc1: O; 1420.6